Isomers, computed (isolated molecules, 298.15 K, ±0.9 kJ/mol):

C8H11NO3

isomer: ΔH relative to the lowest isomer listed (kJ/mol)
COC(=O)[C@H]1C(=O)N[C@@H]1C1CC1: 0
COC(=O)[C@H]1C(=O)N[C@H]1C1CC1: 7

C3H3F3O3

O[C@H]1O[C@H]1OC(F)(F)F: 0
O[C@H]1O[C@@H]1OC(F)(F)F: 5

C12H19N3O2

CO[C@H]1[C@H]2[C@H](CC[C@H]2C#N)C[C@@H]1C(=O)NCN: 0
CO[C@H]1[C@H]2[C@H](CC[C@@H]2C#N)C[C@H]1C(=O)NCN: 4
CO[C@H]1[C@H]2[C@H](CC[C@H]2C#N)C[C@H]1C(=O)NCN: 8
CO[C@H]1[C@H]2[C@@H](CC[C@@H]2C#N)C[C@@H]1C(=O)NCN: 33

C6H8S

CC#C/C(C)=C\S: 0
CC#C/C(C)=C/S: 8